Conformers, computed (gas phase, atoms numbered as in the SMILES, hydrogens last, ±0.1 kcal/mol):

**C1CC[C@H]2N[C@H]3NCCC[C@H]3CO[C@@H]2CC1**

conformer: shape | energy above the lowest (kcal/mol)
1: N5 on C6 equatorial; C12 on C11 axial | 0.00
2: N5 on C6 equatorial; C12 on C11 axial | 2.82
3: differs in other angles | 4.34
4: differs in other angles | 5.81
5: N5 on C6 equatorial; C12 on C11 axial | 7.34

**C1CC[C@H]2N[C@@H]3NCCC[C@H]3CO[C@H]2CC1**

1: N5 on C6 equatorial; C12 on C11 equatorial | 0.00
2: N5 on C6 equatorial; C12 on C11 equatorial | 1.89
3: N5 on C6 equatorial; C12 on C11 equatorial | 1.95
4: N5 on C6 equatorial; C12 on C11 equatorial | 2.72
5: differs in other angles | 5.48

**C1CC[C@H]2N[C@H]3OCCC[C@H]3C[C@H]2C1**

1: differs in other angles | 0.00
2: differs in other angles | 4.27
3: differs in other angles | 6.48
4: differs in other angles | 6.53
5: differs in other angles | 7.75

**C1CC[C@H]2N[C@H]3OCCC[C@H]3C[C@@H]2C1**

1: differs in other angles | 0.00
2: differs in other angles | 1.21
3: differs in other angles | 6.44
4: differs in other angles | 6.73

**C1CC[C@H]2N[C@H]3SCC[C@@H]3SC[C@H]2C1**

1: N5 on C4 axial; C12 on C13 equatorial | 0.00
2: N5 on C4 equatorial; C12 on C13 axial | 0.87
3: differs in other angles | 3.54

**C1CC[C@H]2N[C@H]3SCC[C@@H]3SC[C@@H]2C1**

1: N5 on C4 equatorial; C12 on C13 equatorial | 0.00
2: differs in other angles | 3.80
3: differs in other angles | 5.34
4: differs in other angles | 5.96